Calculated electron affinities of radicals (gas phase, 298.15 K, machine-learned potential, ±1.9 kJ/mol)

radical	anion	electron affinity (kJ/mol)
CN(C[NH])C(=O)CN	CN(C[NH-])C(=O)CN	169.5
CN(CN)C(=O)[CH]N	CN(CN)C(=O)[CH-]N	100.6
CN(CN)C(=O)C[NH]	CN(CN)C(=O)C[NH-]	143.5
CP(C)C1C=C[N]C=C1	CP(C)C1C=C[N-]C=C1	147.4